**Computed conformers of COc1ccc(C(=O)[C@@H]2CO2)cc1 (gas phase, atoms numbered as in the SMILES, hydrogens last, from a machine-learned potential, ±0.1 kcal/mol)**

conformer,shape,ΔE (kcal/mol)
1,C1-O2-C3-C4 179°; C5-C6-C7-O8 -7°; C6-C7-C9-C10 141°,0.00
2,C1-O2-C3-C4 0°; C5-C6-C7-O8 -8°; C6-C7-C9-C10 143°,0.11
3,C1-O2-C3-C4 -178°; C5-C6-C7-O8 169°; C6-C7-C9-C10 154°,0.13
4,C1-O2-C3-C4 -178°; C5-C6-C7-O8 -169°; C6-C7-C9-C10 -132°,0.13
5,C1-O2-C3-C4 1°; C5-C6-C7-O8 -168°; C6-C7-C9-C10 -132°,0.14